**Computed tautomers (gas phase, 298.15 K, ±0.2 to 0.5 kcal/mol)**

tautomer A: tautomer B; ΔH (A to B) (kcal/mol); ΔG (A to B) (kcal/mol)
- O=[N+]([O-])CC=S: O=[N+]([O-])C=CS; -4.5; -3.7
- [O-][N+](O)=C=CS: O=[N+]([O-])C=CS; -43.1; -41.8
- [O-][N+](O)=CC=S: O=[N+]([O-])C=CS; -7.5; -7.3
- [O-][N+](O)=C=Cc1ccco1: O=[N+]([O-])C=Cc1ccco1; -40.3; -39.3
- C#CCC=S: C#CC=CS; -6.9; -6.5
- C#CCC=CC(=N)O: C#CCC=CC(N)=O; -10.9; -12.1
- C#CCCC=N: C#CCC=CN; 1.3; 1.5
- C#CCC=C=[N+]([O-])O: C#CCC=C[N+](=O)[O-]; -39.5; -38.6
- C=C(C)CC=N: C=C(C)C=CN; -2.7; -2.0
- C=C(C)CC=C1C=CC(=N)C=C1: C=C(C)C=Cc1ccc(N)cc1; -22.2; -22.1